Computed conformers (gas phase, atoms numbered as in the SMILES, hydrogens last, ±0.1 kcal/mol)

**NC(=O)CSCCc1ccccc1**

conformer: shape | relative energy (kcal/mol)
1: H14-N1-C2-O3 10°; N1-C2-C4-S5 36°; C2-C4-S5-C6 64°; C4-S5-C6-C7 -144°; S5-C6-C7-C8 71° | 0.00
2: H14-N1-C2-O3 -10°; N1-C2-C4-S5 -62°; C2-C4-S5-C6 -50°; C4-S5-C6-C7 -63°; S5-C6-C7-C8 176° | 0.20
3: H14-N1-C2-O3 -3°; N1-C2-C4-S5 -36°; C2-C4-S5-C6 -62°; C4-S5-C6-C7 -88°; S5-C6-C7-C8 62° | 0.50
4: H14-N1-C2-O3 160°; N1-C2-C4-S5 68°; C2-C4-S5-C6 61°; C4-S5-C6-C7 -90°; S5-C6-C7-C8 174° | 1.34

**O=C(O)C[C@@H]1C=CCC[C@@H]1CCO**

1: O1-C2-O3-H14 1°; O1-C2-C4-C5 -105°; C2-C4-C5-C6 175°; C9-C10-C11-C12 80°; C10-C11-C12-O13 60°; hydrogen bond O13-H···O1 2.20 Å | 0.00
2: O1-C2-O3-H14 -1°; O1-C2-C4-C5 -13°; C2-C4-C5-C6 -66°; C9-C10-C11-C12 175°; C10-C11-C12-O13 79° | 1.07
3: O1-C2-O3-H14 -1°; O1-C2-C4-C5 -22°; C2-C4-C5-C6 -63°; C9-C10-C11-C12 74°; C10-C11-C12-O13 60° | 1.30
4: O1-C2-O3-H14 1°; O1-C2-C4-C5 29°; C2-C4-C5-C6 -152°; C9-C10-C11-C12 68°; C10-C11-C12-O13 178° | 1.71
5: O1-C2-O3-H14 1°; O1-C2-C4-C5 32°; C2-C4-C5-C6 -152°; C9-C10-C11-C12 64°; C10-C11-C12-O13 62° | 2.06

**C=C=CS(C)(=O)=O**

1: C2-C3-S4-C5 1° | 0.00
2: C2-C3-S4-C5 48° | 0.34

**CS[C@@H]1C[C@@H](c2ccccc2)OC1=O**

1: C1-S2-C3-C4 176°; C4-C5-C6-C7 87° | 0.00
2: C1-S2-C3-C4 -172°; C4-C5-C6-C7 113° | 1.39
3: C1-S2-C3-C4 71°; C4-C5-C6-C7 111° | 1.93
4: C1-S2-C3-C4 -72°; C4-C5-C6-C7 85° | 2.72